**Enthalpies of homolysis, computed (gas phase, 298.15 K, ±0.5 kcal/mol)**

COC1COC(C(C)=O)C1

bond	radicals formed	enthalpy of homolysis (kcal/mol)
C-H	COC1[CH]C(C(C)=O)OC1 + hydrogen atom ([H])	100.2
C-H	CO[C]1COC(C(C)=O)C1 + hydrogen atom ([H])	98.1
C-H	[CH2]OC1COC(C(C)=O)C1 + hydrogen atom ([H])	97.0
C-H	[CH2]C(=O)C1CC(OC)CO1 + hydrogen atom ([H])	96.4
C-H	COC1[CH]OC(C(C)=O)C1 + hydrogen atom ([H])	94.6
C-C	COC1COC([C]=O)C1 + methyl radical ([CH3])	87.3
C-O	methoxy radical (C[O]) + CC(=O)C1C[CH]CO1	87.2
C-O	methyl radical ([CH3]) + CC(=O)C1CC([O])CO1	84.8
C-H	COC1CO[C](C(C)=O)C1 + hydrogen atom ([H])	82.4
C-C	COC1C[CH]OC1 + acetyl radical (C[C]=O)	80.9

COC1COC(C(F)(F)F)C1

bond	radicals formed	enthalpy of homolysis (kcal/mol)
C-F	COC1COC([C](F)F)C1 + fluorine atom ([F])	127.4
C-H	COC1[CH]C(C(F)(F)F)OC1 + hydrogen atom ([H])	100.5
C-H	CO[C]1COC(C(F)(F)F)C1 + hydrogen atom ([H])	96.9
C-H	[CH2]OC1COC(C(F)(F)F)C1 + hydrogen atom ([H])	96.2
C-C	COC1C[CH]OC1 + F[C](F)F	95.4
C-H	COC1CO[C](C(F)(F)F)C1 + hydrogen atom ([H])	95.2
C-H	COC1[CH]OC(C(F)(F)F)C1 + hydrogen atom ([H])	94.4
C-O	methoxy radical (C[O]) + FC(F)(F)C1C[CH]CO1	85.4
C-O	methyl radical ([CH3]) + [O]C1COC(C(F)(F)F)C1	84.4

COC1COC(C(N)=O)C1

bond	radicals formed	enthalpy of homolysis (kcal/mol)
N-H	COC1COC(C([NH])=O)C1 + hydrogen atom ([H])	115.7
C-N	COC1COC([C]=O)C1 + amino radical ([NH2])	103.0
C-H	COC1[CH]C(C(N)=O)OC1 + hydrogen atom ([H])	100.4
C-H	[CH2]OC1COC(C(N)=O)C1 + hydrogen atom ([H])	97.5
C-H	CO[C]1COC(C(N)=O)C1 + hydrogen atom ([H])	97.4
C-H	COC1[CH]OC(C(N)=O)C1 + hydrogen atom ([H])	95.3
C-H	COC1CO[C](C(N)=O)C1 + hydrogen atom ([H])	87.4
C-O	methoxy radical (C[O]) + NC(=O)C1C[CH]CO1	86.5
C-C	COC1C[CH]OC1 + N[C]=O	86.3
C-O	methyl radical ([CH3]) + NC(=O)C1CC([O])CO1	85.0